Heats of reaction (computed, isolated molecules, 298.15 K, machine-learned potential, ±3 kJ/mol):

| reaction | reaction enthalpy (kJ/mol) | Gibbs energy of reaction (kJ/mol) |
| --- | --- | --- |
| CNc1ccccc1C + ClCl (chlorine) -> CNc1ccc(Cl)cc1C + Cl (hydrogen chloride) | -123.7 | -122.0 |
| CNc1ccccc1C + ClCl (chlorine) -> Cc1ccccc1NCCl + Cl (hydrogen chloride) | -135.3 | -133.2 |
| CNc1ccccc1C + O[N+](=O)[O-] (nitric acid) -> CNc1ccc([N+](=O)[O-])cc1C + O (water) | -140.0 | -135.1 |
| CNc1ccccc1C + ClCl (chlorine) -> CNc1cccc(Cl)c1C + Cl (hydrogen chloride) | -123.5 | -121.6 |
| CNc1ccccc1C + ClCl (chlorine) -> CNc1ccccc1CCl + Cl (hydrogen chloride) | -121.5 | -118.6 |
| CNc1ccccc1C + O[N+](=O)[O-] (nitric acid) -> CNc1c(C)cccc1[N+](=O)[O-] + O (water) | -113.2 | -106.4 |